## Enthalpies of homolysis, computed (isolated molecules, 298.15 K, some bonds left out, machine-learned potential, ±2 kJ/mol)

### CS(=O)(=O)C1COC([N+](=O)[O-])C1

{"bond": "C-S", "radicals_formed": "[CH3] + O=[N+]([O-])C1CC([S](=O)=O)CO1", "enthalpy_of_homolysis_kj_per_mol": 305.8}
{"bond": "C-S", "radicals_formed": "C[S](=O)=O + O=[N+]([O-])C1C[CH]CO1", "enthalpy_of_homolysis_kj_per_mol": 287.6}
{"bond": "C-H", "radicals_formed": "[CH2]S(=O)(=O)C1COC([N+](=O)[O-])C1 + [H]", "enthalpy_of_homolysis_kj_per_mol": 438.0}
{"bond": "C-H", "radicals_formed": "CS(=O)(=O)[C]1COC([N+](=O)[O-])C1 + [H]", "enthalpy_of_homolysis_kj_per_mol": 410.7}
{"bond": "C-H", "radicals_formed": "CS(=O)(=O)C1[CH]OC([N+](=O)[O-])C1 + [H]", "enthalpy_of_homolysis_kj_per_mol": 404.7}
{"bond": "C-H", "radicals_formed": "CS(=O)(=O)C1CO[C]([N+](=O)[O-])C1 + [H]", "enthalpy_of_homolysis_kj_per_mol": 388.9}
{"bond": "C-H", "radicals_formed": "CS(=O)(=O)C1[CH]C([N+](=O)[O-])OC1 + [H]", "enthalpy_of_homolysis_kj_per_mol": 413.0}
{"bond": "C-N", "radicals_formed": "CS(=O)(=O)C1C[CH]OC1 + O=[N+][O-]", "enthalpy_of_homolysis_kj_per_mol": 243.9}

### NC(=O)C=NC(=O)Cc1ccc(F)cc1

{"bond": "C-C", "radicals_formed": "N[C]=O + [CH]=NC(=O)Cc1ccc(F)cc1", "enthalpy_of_homolysis_kj_per_mol": 371.7}
{"bond": "C-N", "radicals_formed": "[N]=CC(N)=O + O=[C]Cc1ccc(F)cc1", "enthalpy_of_homolysis_kj_per_mol": 322.4}
{"bond": "C-C", "radicals_formed": "NC(=O)C=N[C]=O + [CH2]c1ccc(F)cc1", "enthalpy_of_homolysis_kj_per_mol": 232.8}
{"bond": "C-C", "radicals_formed": "[CH2]C(=O)N=CC(N)=O + Fc1cc[c]cc1", "enthalpy_of_homolysis_kj_per_mol": 411.7}
{"bond": "C-F", "radicals_formed": "NC(=O)C=NC(=O)Cc1cc[c]cc1 + [F]", "enthalpy_of_homolysis_kj_per_mol": 529.1}
{"bond": "N-H", "radicals_formed": "[NH]C(=O)C=NC(=O)Cc1ccc(F)cc1 + [H]", "enthalpy_of_homolysis_kj_per_mol": 487.3}
{"bond": "C-H", "radicals_formed": "NC(=O)[C]=NC(=O)Cc1ccc(F)cc1 + [H]", "enthalpy_of_homolysis_kj_per_mol": 428.8}
{"bond": "C-H", "radicals_formed": "NC(=O)C=NC(=O)[CH]c1ccc(F)cc1 + [H]", "enthalpy_of_homolysis_kj_per_mol": 348.3}
{"bond": "C-H", "radicals_formed": "NC(=O)C=NC(=O)Cc1[c]cc(F)cc1 + [H]", "enthalpy_of_homolysis_kj_per_mol": 475.4}
{"bond": "C-H", "radicals_formed": "NC(=O)C=NC(=O)Cc1c[c]c(F)cc1 + [H]", "enthalpy_of_homolysis_kj_per_mol": 483.0}